Calculated forces (kJ/mol/nm, ±9) and positions (nm), a distorted molecule. Atoms in the order of the SMILES, hydrogens last

## C=CC[C@H]1NC(=O)[C@@H]1[C@@H]1CO1

Energy above the relaxed shape: 34.6 kJ/mol

{"atoms": ["C", "C", "C", "C", "N", "C", "O", "C", "C", "C", "O", "H", "H", "H", "H", "H", "H", "H", "H", "H", "H", "H"],
 "forces": [[4323.0, 1607.0, 4048.0], [-560.0, -1145.0, -2894.0], [5.0, -131.0, -398.0], [-15.0, 36.0, -21.0], [12.0, -3.0, 8.0], [-70.0, -45.0, 15.0], [44.0, 44.0, -19.0], [-10.0, -23.0, 7.0], [-1.0, 24.0, 10.0], [-15.0, -8.0, 7.0], [20.0, -8.0, -4.0], [-1704.0, 146.0, 375.0], [-2039.0, -512.0, -1259.0], [1.0, 72.0, 175.0], [30.0, -5.0, -8.0], [-36.0, -23.0, -23.0], [10.0, -13.0, -8.0], [-4.0, -7.0, 0.0], [5.0, -1.0, 2.0], [1.0, -7.0, -1.0], [4.0, 4.0, -8.0], [-1.0, -3.0, -4.0]],
 "positions": [[0.1432, 0.2486, 0.223], [0.1618, 0.2029, 0.105], [0.0444, 0.1656, 0.02], [0.0373, 0.0157, -0.0018], [0.0059, -0.0617, 0.1187], [-0.1041, -0.1234, 0.0669], [-0.1786, -0.2082, 0.1088], [-0.0929, -0.0422, -0.0638], [-0.0774, -0.1214, -0.1897], [-0.1304, -0.2571, -0.2024], [0.0096, -0.2341, -0.1802], [0.0555, 0.2691, 0.2743], [0.2398, 0.2744, 0.2873], [0.2601, 0.1857, 0.0623], [-0.048, 0.199, 0.0676], [0.0517, 0.2144, -0.0777], [0.1266, -0.0214, -0.0526], [0.0598, -0.0817, 0.2012], [-0.1721, 0.0322, -0.0736], [-0.0638, -0.0632, -0.2803], [-0.1827, -0.3004, -0.1182], [-0.1545, -0.2949, -0.3008]]}